Geometry (computed, gas phase, Å, at the energy minimum):

18
C5H10BrNO
H 1.536 2.200 -1.323
C 0.469 2.291 -1.514
C 0.087 -0.778 2.059
Br 1.716 -1.852 2.192
H 0.313 2.499 -2.570
H 0.069 3.127 -0.947
C -0.306 1.049 -1.153
H 1.432 0.058 -0.725
C -0.190 -1.284 -0.421
N 0.434 -0.025 -0.776
H -1.195 -2.266 1.194
H -1.689 -0.591 0.938
O -1.524 1.005 -1.203
C -0.830 -1.265 0.962
H 0.432 0.235 1.881
H -0.376 -0.840 3.037
H -0.956 -1.509 -1.162
H 0.577 -2.054 -0.469

Structure: CC(=O)NCCCBr

38
C12H20ClN5
H -1.684 0.673 2.678
H 2.072 -0.851 1.355
N -4.360 -2.078 0.821
H 1.517 3.439 -0.339
N -0.303 0.024 1.426
N 2.446 -1.226 -0.696
C -0.203 1.082 -1.481
N 2.376 3.115 -0.768
H 2.480 3.632 -1.633
H -0.055 -1.041 -1.766
H -1.493 -0.530 -0.889
H 1.149 2.119 -2.800
C -3.040 -1.797 0.675
H -4.042 0.300 3.010
C -1.505 -0.030 1.863
H -0.419 1.788 -0.675
C -4.923 -1.271 1.778
C -2.722 -0.776 1.556
H -0.946 1.273 -2.257
H 1.423 1.543 0.921
H -2.434 -2.354 -0.012
N 3.858 -1.314 -0.505
C 1.189 1.313 -2.064
C -0.425 -0.355 -1.005
H 1.491 0.410 -2.596
H 2.110 -2.179 -0.686
H 4.272 -0.466 -0.867
H 3.107 1.133 0.828
C 2.279 1.679 -1.048
C 0.246 -0.703 0.321
C 1.774 -0.479 0.362
C -3.934 -0.455 2.251
C 2.153 1.003 0.317
Cl 0.044 -2.525 0.587
H -4.846 -2.793 0.313
H 3.235 1.396 -1.496
H -5.964 -1.348 2.032
H 4.078 -1.350 0.489

Structure: NN[C@H]1C[C@H](N)CCC[C@]1(Cl)/N=C\c1cc[nH]c1

38
C12H20ClN5
N -1.268 -4.854 -2.392
C -0.958 -2.238 0.083
H -1.642 -5.711 -2.752
N -1.586 3.249 1.540
H 0.048 -4.340 -3.994
H 0.502 4.152 -1.216
H -1.949 0.813 0.478
H 2.158 -0.098 -0.050
C -0.342 -4.065 -3.031
C -1.603 -4.296 -1.196
H -0.143 0.738 -1.198
C 1.104 -0.157 1.836
H 1.690 4.275 -0.119
C 2.020 1.938 0.691
Cl -1.383 -0.833 2.629
C 1.086 2.342 -0.445
H 1.663 2.404 1.610
H -2.316 -4.758 -0.536
H 1.042 0.449 2.739
N -0.258 -1.177 0.141
H -2.426 3.040 1.002
H 3.129 0.237 1.366
C -0.293 -0.264 1.230
C -0.911 1.068 0.751
H 0.601 -2.181 -2.438
H -1.300 1.649 2.651
H -0.964 2.266 -1.015
H -0.971 3.803 0.952
C -0.081 -2.986 -2.231
C -0.882 -3.127 -1.059
C 2.161 0.433 0.904
H -1.637 -2.519 0.889
C -0.251 1.592 -0.533
H 1.612 2.121 -1.383
N 0.827 3.788 -0.328
H 3.002 2.362 0.466
H 1.392 -1.167 2.130
N -0.873 2.048 1.827

Structure: NN[C@H]1C[C@@H](N)CCC[C@]1(Cl)/N=C/c1cc[nH]c1

19
C7H10OS
H -1.409 0.380 0.564
H 1.355 -1.347 -1.274
C -0.027 1.851 -2.496
H -1.398 1.106 2.958
C -0.306 0.721 -2.181
C 0.635 -0.325 0.456
H -1.622 -0.665 -1.339
S 1.865 -1.197 1.481
C 0.401 -1.208 -0.766
C -0.494 0.953 2.343
H -1.066 -0.962 1.641
H 1.077 0.617 0.139
O 0.511 1.581 2.574
H -0.644 -1.289 -2.643
H 0.216 2.843 -2.786
C -0.643 -0.042 1.226
H 2.109 -0.178 2.311
H 0.059 -2.195 -0.445
C -0.618 -0.644 -1.764

Structure: C#CCC[C@H](S)CC=O

35
C11H21O2P
H 0.528 -0.206 4.089
H -0.670 3.058 -0.547
H 2.349 0.687 -4.053
H -2.678 1.929 1.964
H 1.264 -1.408 -4.907
H 3.813 -0.273 -3.551
H -0.825 -0.228 5.239
C -1.143 -0.102 0.156
H -0.319 2.539 2.074
H -0.114 -1.353 -2.088
C 1.882 -1.073 -2.802
C -0.536 0.881 -0.865
H -0.800 -1.120 -0.022
C -0.250 2.171 -0.079
H -1.937 -2.382 1.958
O 0.704 0.411 -1.377
H -0.388 1.275 4.433
H 0.365 0.225 1.661
C -0.840 1.961 1.306
H 2.714 -2.380 -4.395
C 2.747 -0.259 -3.716
H 0.832 2.287 -0.017
H -0.294 -2.198 2.608
H -1.667 -2.486 3.695
P -1.654 -0.183 2.958
O -2.206 2.355 1.240
H -1.220 1.054 -1.701
C 2.093 -1.515 -4.222
H 2.386 -1.642 -2.033
C -0.699 0.447 1.515
H 0.067 -0.058 -3.281
C -1.349 -1.983 2.783
C 0.542 -0.537 -2.414
H -2.232 -0.091 0.086
C -0.464 0.196 4.303

Structure: CP(C)[C@H]1C[C@H](OCC2CC2)C[C@H]1O

35
C11H21O2P
C -2.771 -0.801 -1.759
C 1.351 0.009 0.865
C -2.241 0.268 -0.861
H -2.393 -0.002 0.189
H -2.968 0.585 -3.468
H 1.117 1.891 -1.940
P 2.578 0.248 2.218
H -4.757 -1.655 -2.271
H -2.935 -1.172 -3.943
C 3.689 -1.173 1.875
C -0.247 1.433 -0.290
C 1.917 0.437 -0.517
C 1.617 -0.470 3.611
H 1.211 -1.450 3.354
H -2.776 1.209 -1.045
H 2.264 -0.573 4.482
H -0.735 0.296 1.525
C 1.130 1.702 -0.868
H 0.814 -0.652 -1.655
O -0.862 0.454 -1.127
H 1.565 2.562 -0.356
H -2.361 -1.787 -1.591
O 1.762 -0.579 -1.494
H -4.796 0.106 -1.816
H 0.296 1.700 1.764
H 4.425 -1.259 2.674
H 4.225 -1.007 0.941
H 2.989 0.633 -0.476
H 1.098 -1.052 0.802
C 0.085 0.865 1.090
H 0.798 0.196 3.881
H -0.887 2.320 -0.245
C -4.213 -0.728 -2.177
H 3.133 -2.109 1.799
C -3.122 -0.442 -3.171

Structure: CP(C)[C@H]1C[C@H](OCC2CC2)C[C@@H]1O